## Electron affinities of radicals (calculated, isolated molecules, 298.15 K, ±2 kJ/mol)

radical: anion, electron affinity (kJ/mol)
COCCC(=O)C=C([O])CF: COCCC(=O)C=C([O-])CF, 302.4
C=C[C]1CC(C(C)(C)C)CCC1=O: C=C[C-]1CC(C(C)(C)C)CCC1=O, 176.3
C=CC1CC(C(C)(C)C)C[CH]C1=O: C=CC1CC(C(C)(C)C)C[CH-]C1=O, 172.4